**Calculated geometry and vibrations (isolated molecules, Å, at the energy minimum)**

Clc1nncn1/C=C\c1cnc2c(c1)CCC2, C12H11ClN4:

28
Clc1nncn1/C=C\c1cnc2c(c1)CCC2 C12H11ClN4
H -2.07 3.57 1.88
Cl 4.32 -0.81 -2.31
H 1.27 0.36 -0.27
C -0.81 -1.81 1.30
N -1.69 -0.99 1.89
N 1.69 -1.31 -2.16
H -0.42 -1.15 -2.51
C -1.97 2.62 1.37
N 2.23 0.39 -3.47
H 1.22 -3.34 0.48
C 0.44 -0.02 0.31
H -3.41 1.17 2.21
C -1.50 0.31 1.67
H 2.46 -3.18 -1.54
H -2.07 1.57 3.28
H -0.28 2.78 -0.06
C -0.52 2.34 0.91
H -0.97 -2.87 1.47
C -2.35 1.41 2.24
N 0.86 0.24 -3.49
C 2.69 -0.54 -2.69
H -2.61 2.64 0.49
C 1.80 -2.38 -1.24
C 1.12 -2.42 -0.09
C 0.56 -0.77 -2.71
C 0.25 -1.40 0.49
C -0.45 0.84 0.91
H 0.20 2.74 1.64

Harmonic vibrations (cm^-1): 15, 27, 48, 96, 127, 156, 166, 221, 234, 277, 289, 367, 403, 439, 451, 486, 520, 577, 589, 628, 643, 665, 680, 709, 737, 766, 770, 844, 856, 870, 891, 924, 932, 951, 955, 968, 980, 1024, 1026, 1064, 1127, 1150, 1158, 1177, 1200, 1238, 1240, 1244, 1258, 1276, 1300, 1330, 1343, 1353, 1356, 1408, 1425, 1446, 1482, 1483, 1487, 1509, 1511, 1535, 1603, 1650, 1698, 3034, 3037, 3061, 3104, 3115, 3124, 3159, 3173, 3184, 3212, 3276
Zero-point energy: 135.6 kcal/mol
Entropy at 298.15 K (vibrations below 60 cm^-1 counted as 60): 494.2 J/(mol K)
Rotational constants (GHz): 0.841, 0.248, 0.219

CCOCCC(F)(F)c1nnccc1[N+](=O)[O-], C9H11F2N3O3:

28
CCOCCC(F)(F)c1nnccc1[N+](=O)[O-] C9H11F2N3O3
C -1.33 -0.31 -1.14
H -1.22 0.17 -3.23
C -0.18 -1.65 -2.69
C -0.21 -1.01 2.24
O -1.48 1.80 -0.28
F -1.98 -2.38 1.58
H 2.79 2.51 -1.07
C -0.97 -1.25 -0.18
C -1.36 -1.21 1.28
C 1.72 1.61 0.56
N -2.09 0.91 -0.84
H -0.25 1.15 2.15
O -3.24 0.95 -1.23
H 1.21 0.46 2.89
H 0.50 -1.82 2.08
H 3.00 0.76 -0.93
H 1.49 1.42 -1.56
C 0.48 0.33 2.08
C 2.28 1.57 -0.84
H -0.62 -1.10 3.25
F -2.29 -0.23 1.46
O 1.12 0.36 0.83
N 0.17 -2.52 -1.75
C -0.95 -0.52 -2.44
H 0.97 2.40 0.66
H 2.51 1.80 1.30
H 0.17 -1.88 -3.68
N -0.24 -2.32 -0.50

Harmonic vibrations (cm^-1): 30, 40, 52, 67, 91, 104, 136, 150, 159, 200, 228, 239, 256, 284, 309, 329, 350, 392, 434, 469, 492, 551, 612, 624, 638, 680, 750, 769, 794, 824, 848, 872, 879, 929, 967, 989, 1018, 1058, 1085, 1106, 1126, 1147, 1155, 1169, 1176, 1189, 1204, 1215, 1268, 1278, 1310, 1332, 1390, 1397, 1399, 1410, 1415, 1459, 1467, 1482, 1492, 1506, 1521, 1536, 1595, 1606, 1627, 2994, 3001, 3036, 3040, 3047, 3074, 3126, 3132, 3134, 3206, 3220
Zero-point energy: 131.1 kcal/mol
Entropy at 298.15 K (vibrations below 60 cm^-1 counted as 60): 537.3 J/(mol K)
Rotational constants (GHz): 0.508, 0.481, 0.432

C#C[C@@]12CCC[C@@H]1CO[C@@H](CN)S2, C10H15NOS:

28
C#C[C@@]12CCC[C@@H]1CO[C@@H](CN)S2 C10H15NOS
H 1.30 -1.20 -0.71
H 0.38 0.47 -1.94
C 1.21 0.21 2.34
H -1.59 -2.41 1.16
H 1.98 0.50 4.46
C -0.77 -0.39 1.02
C -0.72 -1.85 1.50
S 1.04 1.57 0.10
C 0.61 -2.43 0.96
H -0.55 3.34 -1.53
C 1.40 -1.24 0.37
C 0.72 0.00 0.98
C 1.62 0.35 3.47
H 0.91 2.87 -2.41
H 1.17 -2.90 1.76
C -1.42 -0.33 -0.35
C -0.11 2.56 -2.16
H -0.98 -1.08 -1.02
H -1.81 2.10 -3.15
N -0.89 2.45 -3.38
H -0.72 -1.87 2.59
H 2.46 -1.26 0.61
C -0.04 1.28 -1.34
H 0.43 -3.19 0.20
H -0.46 1.79 -4.01
H -2.48 -0.56 -0.25
H -1.31 0.27 1.70
O -1.35 0.95 -0.96

Harmonic vibrations (cm^-1): 54, 71, 103, 120, 131, 176, 202, 252, 268, 298, 321, 350, 379, 400, 461, 481, 487, 522, 589, 646, 657, 707, 717, 783, 787, 834, 853, 886, 902, 932, 943, 985, 995, 1029, 1052, 1072, 1091, 1116, 1124, 1148, 1162, 1202, 1231, 1242, 1254, 1263, 1275, 1308, 1316, 1337, 1342, 1362, 1375, 1398, 1400, 1419, 1487, 1489, 1494, 1507, 1519, 1668, 2167, 2983, 2988, 3056, 3061, 3068, 3075, 3089, 3103, 3106, 3113, 3119, 3134, 3461, 3504, 3590
Zero-point energy: 149.5 kcal/mol
Entropy at 298.15 K (vibrations below 60 cm^-1 counted as 60): 468.2 J/(mol K)
Rotational constants (GHz): 1.303, 0.518, 0.433

C#C[C@@]12CCC[C@H]1CO[C@@H](CN)S2, C10H15NOS:

28
C#C[C@@]12CCC[C@H]1CO[C@@H](CN)S2 C10H15NOS
C 1.29 2.12 0.04
C 1.71 -1.30 1.37
C 0.96 2.37 1.54
H 1.80 2.09 2.17
H 2.22 1.55 -0.05
H -1.39 -3.14 0.54
S -1.83 -0.39 0.49
C 0.28 0.48 -1.72
N -1.29 -3.44 -0.42
C -0.23 0.42 0.76
H 1.05 -0.28 -1.59
H 0.31 -2.20 -0.84
H -0.75 1.94 -0.60
H -1.19 2.07 1.75
H -2.51 -1.27 -1.56
H 2.47 -2.00 1.63
C -1.50 -1.06 -1.20
H 0.55 1.11 -2.56
C -0.71 -2.37 -1.20
H -0.25 1.07 2.86
C 0.82 -0.54 1.08
H 0.75 3.42 1.73
H 1.40 3.04 -0.53
O -0.97 -0.11 -2.09
H -2.22 -3.66 -0.75
C 0.11 1.29 -0.46
H -0.64 -2.69 -2.24
C -0.27 1.50 1.86

Harmonic vibrations (cm^-1): 61, 101, 113, 143, 157, 178, 223, 242, 278, 292, 309, 361, 387, 425, 443, 487, 500, 539, 587, 633, 644, 653, 678, 694, 792, 864, 867, 909, 924, 940, 950, 964, 1005, 1022, 1057, 1075, 1092, 1115, 1133, 1147, 1162, 1175, 1216, 1237, 1265, 1284, 1297, 1315, 1324, 1331, 1338, 1351, 1374, 1386, 1406, 1424, 1491, 1498, 1499, 1512, 1517, 1667, 2159, 3028, 3041, 3057, 3059, 3061, 3062, 3077, 3104, 3110, 3120, 3133, 3136, 3459, 3494, 3580
Zero-point energy: 149.7 kcal/mol
Entropy at 298.15 K (vibrations below 60 cm^-1 counted as 60): 460.1 J/(mol K)
Rotational constants (GHz): 1.171, 0.596, 0.546

O=C(COc1ccccc1)NCF, C9H10FNO2:

23
O=C(COc1ccccc1)NCF C9H10FNO2
O 0.36 -0.07 -1.65
C -0.45 1.08 -1.79
C 2.80 -1.42 0.67
H 3.31 -0.71 2.63
H -1.50 -0.96 -0.77
F -2.84 -0.37 1.58
C 0.98 0.69 0.59
H -3.70 -1.36 0.08
C 2.01 -1.23 -0.46
O -2.36 2.06 -0.76
H 2.08 -1.88 -1.32
C 2.69 -0.56 1.76
H 0.09 1.99 -1.53
H 3.50 -2.24 0.69
C 1.78 0.49 1.71
H -0.71 1.13 -2.84
C -3.24 -0.39 0.25
C 1.10 -0.17 -0.49
H 0.27 1.50 0.59
N -2.14 -0.21 -0.62
C -1.74 1.04 -0.99
H -3.95 0.42 0.11
H 1.68 1.16 2.55

Harmonic vibrations (cm^-1): 31, 40, 59, 91, 103, 182, 254, 282, 322, 374, 419, 466, 518, 537, 578, 590, 624, 640, 691, 704, 766, 799, 836, 868, 907, 981, 1000, 1015, 1027, 1039, 1048, 1096, 1110, 1133, 1172, 1173, 1200, 1242, 1275, 1293, 1323, 1335, 1361, 1380, 1439, 1486, 1494, 1510, 1532, 1561, 1640, 1652, 1779, 3073, 3102, 3131, 3174, 3188, 3194, 3205, 3210, 3216, 3627
Zero-point energy: 114.5 kcal/mol
Entropy at 298.15 K (vibrations below 60 cm^-1 counted as 60): 453.7 J/(mol K)
Rotational constants (GHz): 1.282, 0.509, 0.443

CC(C)(C)CC(=O)Nc1cccc(Cl)c1, C12H16ClNO:

31
CC(C)(C)CC(=O)Nc1cccc(Cl)c1 C12H16ClNO
C -1.18 1.80 2.04
C -2.82 1.40 0.31
H 2.77 -2.59 -2.58
H 0.96 0.51 -1.53
H -0.16 -2.29 -0.42
C -1.63 1.04 0.96
H 2.44 -3.52 -1.12
H -3.19 0.82 -0.53
C 2.03 -2.76 -1.79
C 1.17 -0.44 -2.02
Cl -5.01 2.92 -0.07
C -3.54 2.50 0.75
C 3.02 -0.94 -0.42
H -3.68 4.12 2.14
H -1.42 -0.56 -0.29
H 2.85 -0.01 0.12
C -1.92 2.90 2.45
N -0.97 -0.09 0.47
C 0.25 -0.60 0.85
O 0.93 -0.13 1.75
C 1.73 -1.47 -1.04
H 3.76 -0.75 -1.20
H -1.57 3.49 3.29
H -0.26 1.53 2.53
H 1.89 -0.25 -2.82
C -3.11 3.27 1.82
C 0.70 -1.80 0.05
H 3.44 -1.66 0.28
H 1.13 -3.17 -2.26
H 0.25 -0.80 -2.48
H 1.14 -2.50 0.76

Harmonic vibrations (cm^-1): 13, 36, 38, 74, 141, 166, 189, 226, 235, 257, 265, 285, 291, 313, 363, 380, 398, 422, 431, 437, 449, 533, 559, 581, 652, 694, 697, 772, 797, 813, 865, 872, 920, 931, 936, 954, 954, 966, 1001, 1002, 1013, 1057, 1065, 1100, 1128, 1144, 1184, 1233, 1254, 1264, 1279, 1318, 1330, 1338, 1358, 1403, 1409, 1433, 1436, 1484, 1486, 1490, 1492, 1512, 1515, 1520, 1522, 1564, 1636, 1647, 1754, 3020, 3024, 3032, 3036, 3094, 3098, 3102, 3103, 3107, 3110, 3131, 3187, 3197, 3221, 3263, 3638
Zero-point energy: 162.5 kcal/mol
Entropy at 298.15 K (vibrations below 60 cm^-1 counted as 60): 516.0 J/(mol K)
Rotational constants (GHz): 1.200, 0.220, 0.198